Binding of pairs of molecules, calculated (isolated molecules, best geometry found, against the relaxed molecules far apart, ±0.1 kcal/mol)

| pair | energy gained on contact (kcal/mol) |
| --- | --- |
| O (water) with O=C=O (carbon dioxide) | 2.9 |
| C=CCP with Fc1ccccc1 (fluorobenzene) | 3.2 |
| CSCCl with C#N (hydrogen cyanide) | 3.8 |
| C[S@@](=O)CCO with c1ccccc1 (benzene) | 5.2 |
| C[P@@H][N+](=O)[O-] with c1cc[nH]c1 (pyrrole) | 6.7 |
| COC[C@@H]1C=N1 with CC(N)=O (acetamide) | 8.3 |